Computed bonds broken and formed (gas phase, 298.15 K, bond dissociation enthalpies in kcal/mol, ±0.5 kcal/mol)

Nc1ccc(C(F)CC(=O)O)cc1 + S (hydrogen sulfide) → Nc1ccc(S)cc1 + O=C(O)CCF
Broken: C-C in Nc1ccc(C(F)CC(=O)O)cc1 105.6, S-H in S (hydrogen sulfide) 90.9
Formed: C-S in Nc1ccc(S)cc1 88.4, C-H in O=C(O)CCF 100.3
ΔH = 196.5 - 188.7 = 7.8 kcal/mol

O=C(O)CC(F)Br + F (hydrogen fluoride) → FF (fluorine) + O=C(O)CCBr
Broken: F-C in O=C(O)CC(F)Br 110.9, F-H in F (hydrogen fluoride) 136.3
Formed: F-F in FF (fluorine) 38.3, C-H in O=C(O)CCBr 99.3
ΔH = 247.2 - 137.6 = 109.6 kcal/mol

O=C(O)CC(F)S + CCl (chloromethane) → CC(F)S + O=C(O)CCl
Broken: C-C in O=C(O)CC(F)S 83.5, C-Cl in CCl (chloromethane) 83.6
Formed: C-C in CC(F)S 89.5, C-Cl in O=C(O)CCl 75.9
ΔH = 167.1 - 165.4 = 1.7 kcal/mol

O=CC(F)CC(F)(F)F + CCl (chloromethane) → C (methane) + O=CC(F)(Cl)CC(F)(F)F
Broken: H-C in O=CC(F)CC(F)(F)F 87.8, C-Cl in CCl (chloromethane) 83.6
Formed: H-C in C (methane) 104.7, C-Cl in O=CC(F)(Cl)CC(F)(F)F 70.1
ΔH = 171.4 - 174.8 = -3.4 kcal/mol